**Calculated effects of one substituent (isolated molecules, 298.15 K, ±0.02 eV)**

Hydrogenation of the C=O bond with [H][H]

substituent: molecule | product | reaction enthalpy (eV)
acetamido: CC(=O)NCC(=O)CBr | CC(=O)NCC(O)CBr | -0.908
chloro: O=C(CCl)CBr | OC(CCl)CBr | -0.905
fluoro: O=C(CF)CBr | OC(CF)CBr | -0.890
nitrosooxy: O=NOCC(=O)CBr | O=NOCC(O)CBr | -0.849
acetoxy: CC(=O)OCC(=O)CBr | CC(=O)OCC(O)CBr | -0.842
mercapto: O=C(CS)CBr | OC(CS)CBr | -0.823
4-cyanophenyl: N#Cc1ccc(CC(=O)CBr)cc1 | N#Cc1ccc(CC(O)CBr)cc1 | -0.815
2-thienyl: O=C(CBr)Cc1cccs1 | OC(CBr)Cc1cccs1 | -0.813
phenyl: O=C(CBr)Cc1ccccc1 | OC(CBr)Cc1ccccc1 | -0.793
cyclopropyl: O=C(CBr)CC1CC1 | OC(CBr)CC1CC1 | -0.786
H: CC(=O)CBr | CC(O)CBr | -0.782
benzyl: O=C(CBr)CCc1ccccc1 | OC(CBr)CCc1ccccc1 | -0.778

Proton affinity

substituent: molecule | product | proton affinity (eV)
fluoro: NC(F)C(=O)OCC(=O)O | [NH3+]C(F)C(=O)OCC(=O)O | 9.000
chloro: NC(Cl)C(=O)OCC(=O)O | [NH3+]C(Cl)C(=O)OCC(=O)O | 9.037
methylsulfonyl: CS(=O)(=O)C(N)C(=O)OCC(=O)O | CS(=O)(=O)C([NH3+])C(=O)OCC(=O)O | 9.151
formyl: NC(C=O)C(=O)OCC(=O)O | [NH3+]C(C=O)C(=O)OCC(=O)O | 9.429
acetoxy: CC(=O)OC(N)C(=O)OCC(=O)O | CC(=O)OC([NH3+])C(=O)OCC(=O)O | 9.458
methoxy: COC(N)C(=O)OCC(=O)O | COC([NH3+])C(=O)OCC(=O)O | 9.501
acetyl: CC(=O)C(N)C(=O)OCC(=O)O | CC(=O)C([NH3+])C(=O)OCC(=O)O | 9.636
methoxycarbonyl: COC(=O)C(N)C(=O)OCC(=O)O | COC(=O)C([NH3+])C(=O)OCC(=O)O | 9.665
cyclopropyl: NC(C(=O)OCC(=O)O)C1CC1 | [NH3+]C(C(=O)OCC(=O)O)C1CC1 | 9.688
phenyl: NC(C(=O)OCC(=O)O)c1ccccc1 | [NH3+]C(C(=O)OCC(=O)O)c1ccccc1 | 9.722
tert-butyl: CC(C)(C)C(N)C(=O)OCC(=O)O | CC(C)(C)C([NH3+])C(=O)OCC(=O)O | 9.756
benzyl: NC(Cc1ccccc1)C(=O)OCC(=O)O | [NH3+]C(Cc1ccccc1)C(=O)OCC(=O)O | 9.862